Calculated reaction thermochemistry (isolated molecules, 298.15 K, from a machine-learned potential, ±0.03 eV)

| reaction | ΔH (eV) | Gibbs energy of reaction (eV) |
| --- | --- | --- |
| NCCOC(=O)CCl + ClCl → NCCOC(=O)C(Cl)Cl + Cl | -1.038 | -1.014 |
| NCCOC(=O)CF + O → NCCO + O=C(O)CF | 0.137 | 0.101 |
| NCCOC(=O)CO + ClCl → NC(Cl)COC(=O)CO + Cl | -1.453 | -1.415 |